Calculated reaction thermochemistry (gas phase, 298.15 K, ±0.02 eV)

{"reaction": "Fc1nsnc1Br + hydrogen chloride, Cl → Fc1nsnc1Cl + hydrogen bromide, Br", "heat_of_reaction_ev": 0.049}
{"reaction": "Fc1occc1Br + chlorine, ClCl → Fc1occ(Cl)c1Br + hydrogen chloride, Cl", "heat_of_reaction_ev": -1.085}
{"reaction": "Fc1occc1Br + hydrogen chloride, Cl → Fc1occc1Cl + hydrogen bromide, Br", "heat_of_reaction_ev": 0.075}